Conformers (computed, isolated molecules, atoms numbered as in the SMILES, hydrogens last, ±0.004 eV)

CCOC(C)(C)[C@H]1CN(C)[C@@](C(=O)Br)(C(F)(F)F)[C@@H]1C:

| conformer | shape | ΔE (eV) |
| --- | --- | --- |
| 1 | C1-C2-O3-C4 175°; C2-O3-C4-C5 57°; O3-C4-C7-C8 -63°; N9-C11-C12-O13 148°; N9-C11-C15-F16 49° | 0.000 |
| 2 | C1-C2-O3-C4 -173°; C2-O3-C4-C5 -172°; O3-C4-C7-C8 40°; N9-C11-C12-O13 148°; N9-C11-C15-F16 48° | 0.022 |
| 3 | C1-C2-O3-C4 175°; C2-O3-C4-C5 54°; O3-C4-C7-C8 -174°; N9-C11-C12-O13 -33°; N9-C11-C15-F16 164° | 0.044 |
| 4 | C1-C2-O3-C4 -175°; C2-O3-C4-C5 69°; O3-C4-C7-C8 63°; N9-C11-C12-O13 -34°; N9-C11-C15-F16 165° | 0.074 |
| 5 | C1-C2-O3-C4 177°; C2-O3-C4-C5 60°; O3-C4-C7-C8 -56°; N9-C11-C12-O13 -37°; N9-C11-C15-F16 47° | 0.095 |

CCOC(C)(C)[C@H]1OCCC[C@H]1[C@H](C)c1cnc2ccccc2c1:

| conformer | shape | ΔE (eV) |
| --- | --- | --- |
| 1 | C1-C2-O3-C4 -153°; C2-O3-C4-C5 -48°; O3-C4-C7-O8 -60°; C11-C12-C13-C14 -32°; C12-C13-C15-C16 -139°; C4 on C7 equatorial; C13 on C12 axial | 0.000 |
| 2 | C1-C2-O3-C4 152°; C2-O3-C4-C5 -51°; O3-C4-C7-O8 -64°; C11-C12-C13-C14 -32°; C12-C13-C15-C16 -135°; C4 on C7 equatorial; C13 on C12 axial | 0.030 |
| 3 | C1-C2-O3-C4 167°; C2-O3-C4-C5 -72°; O3-C4-C7-O8 62°; C11-C12-C13-C14 64°; C12-C13-C15-C16 -75°; C4 on C7 equatorial; C13 on C12 axial | 0.086 |
| 4 | C1-C2-O3-C4 -75°; C2-O3-C4-C5 -30°; O3-C4-C7-O8 -58°; C11-C12-C13-C14 64°; C12-C13-C15-C16 -75°; C4 on C7 equatorial; C13 on C12 axial | 0.134 |

CCOC(C)(C)[C@H]1OCCC[C@@H]1[C@H](C)c1cnc2ccccc2c1:

| conformer | shape | ΔE (eV) |
| --- | --- | --- |
| 1 | C1-C2-O3-C4 -171°; C2-O3-C4-C5 65°; O3-C4-C7-O8 165°; C11-C12-C13-C14 80°; C12-C13-C15-C16 -80°; C4 on C7 equatorial; C13 on C12 equatorial | 0.000 |
| 2 | C1-C2-O3-C4 -178°; C2-O3-C4-C5 60°; O3-C4-C7-O8 177°; C11-C12-C13-C14 172°; C12-C13-C15-C16 61° | 0.099 |
| 3 | C1-C2-O3-C4 174°; C2-O3-C4-C5 155°; O3-C4-C7-O8 176°; C11-C12-C13-C14 172°; C12-C13-C15-C16 59° | 0.146 |
| 4 | C1-C2-O3-C4 172°; C2-O3-C4-C5 -66°; O3-C4-C7-O8 157°; C11-C12-C13-C14 -71°; C12-C13-C15-C16 -74°; C4 on C7 axial; C13 on C12 axial | 0.190 |
| 5 | C1-C2-O3-C4 176°; C2-O3-C4-C5 53°; O3-C4-C7-O8 -72°; C11-C12-C13-C14 71°; C12-C13-C15-C16 -96° | 0.272 |

CCOC(C)(C)[C@H]1OCCC[C@@H]1[C@@H](C)c1cnc2ccccc2c1:

| conformer | shape | ΔE (eV) |
| --- | --- | --- |
| 1 | C1-C2-O3-C4 179°; C2-O3-C4-C5 -74°; O3-C4-C7-O8 164°; C11-C12-C13-C14 -51°; C12-C13-C15-C16 174°; C4 on C7 equatorial; C13 on C12 equatorial | 0.000 |
| 2 | C1-C2-O3-C4 -179°; C2-O3-C4-C5 -59°; O3-C4-C7-O8 -78°; C11-C12-C13-C14 49°; C12-C13-C15-C16 -64°; C4 on C7 axial; C13 on C12 axial | 0.004 |
| 3 | C1-C2-O3-C4 75°; C2-O3-C4-C5 -95°; O3-C4-C7-O8 164°; C11-C12-C13-C14 -61°; C12-C13-C15-C16 71°; C4 on C7 equatorial; C13 on C12 equatorial | 0.018 |
| 4 | C1-C2-O3-C4 -71°; C2-O3-C4-C5 -35°; O3-C4-C7-O8 169°; C11-C12-C13-C14 -61°; C12-C13-C15-C16 75°; C4 on C7 equatorial; C13 on C12 equatorial | 0.034 |
| 5 | C1-C2-O3-C4 76°; C2-O3-C4-C5 28°; O3-C4-C7-O8 164°; C11-C12-C13-C14 -62°; C12-C13-C15-C16 -101°; C4 on C7 equatorial; C13 on C12 equatorial | 0.057 |